# Conformers (computed, isolated molecules, atoms numbered as in the SMILES, hydrogens last, from a machine-learned potential, ±0.1 kcal/mol)

## O=C(/C=C\CCl)CF

conformer	shape	energy above the lowest (kcal/mol)
1	O1-C2-C3-C4 -4°; C3-C4-C5-Cl6 -174°; O1-C2-C7-F8 177°	0.00
2	O1-C2-C3-C4 -17°; C3-C4-C5-Cl6 -144°; O1-C2-C7-F8 180°	0.13
3	O1-C2-C3-C4 -17°; C3-C4-C5-Cl6 -142°; O1-C2-C7-F8 -1°	1.66
4	O1-C2-C3-C4 147°; C3-C4-C5-Cl6 -130°; O1-C2-C7-F8 155°	3.42
5	O1-C2-C3-C4 -153°; C3-C4-C5-Cl6 91°; O1-C2-C7-F8 -137°	3.99

## O=C=C(F)CO

conformer	shape	energy above the lowest (kcal/mol)
1	C2-C3-C5-O6 -106°; C3-C5-O6-H9 -63°	0.00
2	C2-C3-C5-O6 -106°; C3-C5-O6-H9 -165°	1.30